## Geometry and vibrations of CN(C)[C@@H]1[C@@H](OC(=O)c2ccnc3ccccc23)CC[C@@H]1P(C)C, C19H25N2O2P, calculated (isolated molecules, Å, at the energy minimum)

49
CN(C)[C@@H]1[C@@H](OC(=O)c2ccnc3ccccc23)CC[C@@H]1P(C)C
H -0.074 -4.018 -1.106
H -0.570 3.512 -2.381
H 2.143 0.353 -2.479
O -1.117 -0.373 -0.022
O 0.168 -1.799 -1.190
C -0.002 -6.555 1.158
H 2.937 2.662 -0.496
C -0.426 -1.511 -0.179
H -0.788 -2.015 4.410
H 0.693 0.199 -3.477
C -0.113 -4.523 -0.155
H 1.926 1.405 -3.887
H -3.035 1.061 -0.453
C -0.474 -2.346 1.059
H 3.307 4.008 0.587
H -2.047 2.654 0.995
C 0.550 4.588 1.695
H 0.446 3.243 -3.788
C -0.662 -1.730 2.272
C -0.176 -5.845 2.316
C 0.027 -5.886 -0.084
H -0.915 2.156 -3.487
N -0.499 -3.804 3.472
H -2.492 1.966 -1.856
C -1.598 2.674 0.004
C 2.594 3.211 0.380
N 0.797 1.931 -2.223
C 1.414 0.915 -3.059
H 1.186 5.446 1.910
H 2.559 2.539 1.241
H -0.485 4.926 1.725
C -0.294 -3.760 1.027
H 0.113 -7.629 1.192
C -0.078 2.409 0.094
H 1.042 0.699 -0.621
H 0.701 3.835 2.472
C -2.176 1.561 -0.897
P 0.950 3.942 0.018
H -1.119 0.011 -2.054
H -0.205 -6.323 3.284
H -1.807 3.659 -0.418
C 0.264 1.368 -0.991
H -0.807 -0.662 2.326
H 0.129 1.930 1.057
C -0.656 -2.502 3.451
C -1.048 0.568 -1.122
C -0.327 -4.438 2.277
H 0.164 -6.455 -0.993
C -0.120 2.743 -3.004

Harmonic vibrations (cm^-1): 15, 22, 37, 54, 70, 84, 90, 100, 121, 127, 169, 176, 190, 201, 203, 215, 228, 237, 250, 264, 268, 287, 302, 329, 356, 373, 388, 410, 419, 468, 473, 480, 520, 532, 544, 593, 640, 646, 663, 688, 728, 730, 755, 776, 794, 802, 810, 823, 827, 836, 863, 877, 878, 888, 896, 905, 936, 950, 963, 965, 976, 985, 990, 1008, 1024, 1044, 1050, 1055, 1075, 1088, 1097, 1122, 1142, 1156, 1169, 1176, 1191, 1196, 1216, 1228, 1244, 1261, 1279, 1286, 1294, 1304, 1309, 1312, 1325, 1329, 1332, 1346, 1355, 1380, 1389, 1421, 1427, 1447, 1458, 1466, 1469, 1476, 1476, 1483, 1485, 1488, 1498, 1500, 1509, 1516, 1524, 1549, 1612, 1628, 1661, 1769, 2950, 2968, 3012, 3017, 3020, 3042, 3069, 3073, 3077, 3079, 3094, 3104, 3107, 3109, 3121, 3122, 3127, 3132, 3134, 3166, 3186, 3199, 3213, 3219, 3240
Zero-point energy: 257.9 kcal/mol
Entropy at 298.15 K (vibrations below 60 cm^-1 counted as 60): 670.8 J/(mol K)
Rotational constants (GHz): 0.446, 0.112, 0.101